**Enthalpies of homolysis of C=Cc1cccc(F)c1 (calculated, isolated molecules, 298.15 K, ±0.5 kcal/mol)**

bond,radicals formed,enthalpy of homolysis (kcal/mol)
C-F,C=Cc1c[c]ccc1 + [F],126.4
C-C,[CH]=C + Fc1c[c]ccc1,115.9
C-H,C=Cc1cc[c]c(F)c1 + [H],115.3
C-H,C=Cc1[c]c(F)ccc1 + [H],114.7
C-H,C=Cc1[c]ccc(F)c1 + [H],113.1
C-H,C=Cc1c[c]cc(F)c1 + [H],112.9
C-H,[CH]=Cc1cccc(F)c1 + [H],111.0
C-H,C=[C]c1cccc(F)c1 + [H],103.3